# Geometry (computed, isolated molecules, Å, at the energy minimum)

30
C12H15NO2
H -2.9139 -0.5858 1.6103
H -3.1743 -0.4725 -3.3773
H -3.1319 1.0649 1.0553
H 1.3131 -2.0911 -2.7448
H 2.9742 -0.3232 3.1191
C 2.2606 0.4959 -0.6371
O 1.6152 2.0402 1.4145
H -0.7904 1.4279 1.6728
C -0.6386 -0.5425 -0.4765
H 2.1772 1.1383 3.7738
H -0.8454 -1.1867 -3.7974
N -1.2690 0.6038 2.0193
H -3.8682 0.2297 -1.1147
C -0.2205 -0.8998 -1.7626
O 2.4051 0.0490 0.7310
C 2.0213 0.9325 1.6680
C -2.8514 -0.0988 -1.2906
C 1.1743 -1.2797 -2.0389
H 0.0531 -0.6039 0.3506
C 2.1187 0.3408 3.0409
H 3.2385 -1.0945 -1.8105
H 1.3367 1.0605 -0.7274
C -2.4613 -0.4919 -2.5652
H 3.0941 1.1604 -0.8609
H 1.2105 -0.2369 3.2114
C -1.9444 -0.1317 -0.2317
H -1.6061 0.8301 2.9451
C 2.2705 -0.6999 -1.5299
C -1.1531 -0.8955 -2.8016
C -2.3945 0.2605 1.1551
SMILES: CC(=O)OC/C=C\c1cccc(CN)c1

25
C11H11ClO2
H -0.8992 -1.4220 -5.1384
H -1.5508 -0.1902 1.3863
Cl 1.6188 -0.4806 5.3946
C 1.6525 0.0791 3.7559
O -2.0308 -0.8233 -2.1342
C 0.5180 -0.0637 2.9691
H -0.0090 0.8357 -1.0526
H -0.7911 -2.5033 -3.7287
C 2.8099 1.1098 1.9391
C -0.8323 0.4612 -0.4587
O -0.9419 0.5676 -3.5244
C 2.8071 0.6620 3.2578
C 0.5232 0.3798 1.6450
C 1.6855 0.9736 1.1401
H 1.7100 1.3383 0.1234
H -0.3677 -0.5212 3.3876
H 3.7006 1.5723 1.5386
C -1.3616 -1.7056 -4.2002
C -2.1218 0.2552 -1.1779
H 3.6773 0.7662 3.8881
H -2.4228 1.1574 -1.7076
H -2.9063 -0.0522 -0.4922
C -0.6942 0.1998 0.8452
H -2.3693 -2.0770 -4.3707
C -1.4041 -0.5191 -3.2852
SMILES: CC(=O)OC/C=C/c1cccc(Cl)c1

25
C11H11ClO2
C 1.5777 -3.1032 -1.4303
O -1.2513 0.8278 1.4495
C 1.6976 -2.3212 -2.5739
C 0.3979 1.0100 -1.4296
C 0.7946 -0.4063 -1.3957
C -0.6299 1.5887 -0.7932
H -1.7293 -0.1672 -0.2313
O -1.7726 3.0078 1.6031
C 0.6924 -1.1852 -0.2388
C 1.3187 -0.9866 -2.5557
Cl 0.9491 -3.4691 1.1669
H -2.6014 1.3688 -0.0149
C -1.6346 0.8761 0.0550
H -1.0661 2.7914 4.0539
H 2.0918 -2.7588 -3.4799
H 1.8723 -4.1417 -1.4264
H -1.5469 1.0756 4.0260
C 1.0799 -2.5174 -0.2751
H -0.7761 2.6532 -0.9135
H 0.0924 1.5237 3.5823
H 1.4173 -0.3853 -3.4494
C -0.9468 1.8433 3.5427
H 0.3418 -0.7566 0.6885
C -1.3719 1.9935 2.1132
H 1.0033 1.6387 -2.0735
SMILES: CC(=O)OC/C=C\c1cccc(Cl)c1

31
C12H14O4S
H 2.1141 -2.0742 -3.0624
C 0.3573 0.6326 1.6489
H -2.0963 1.1325 3.9097
C -0.2273 -0.3625 0.8776
O 0.5235 0.6937 -2.5843
S 1.9751 1.1966 1.2154
C 2.1670 -1.0588 -2.6828
H 0.1932 1.9424 3.3376
C 1.6629 2.5051 0.0735
H -2.6322 -2.7495 -1.4648
H 2.6495 -1.0690 -1.7049
H -1.3517 0.0350 -1.4125
H 0.3416 -0.8217 0.0836
H 1.1733 2.1015 -0.8102
H 1.0571 3.2616 0.5648
C -2.1732 -0.2583 2.2802
C -2.1165 -1.9273 -0.9864
O 2.6307 0.1391 0.4977
C -2.1793 -1.8302 0.3491
H 2.7418 -0.4225 -3.3471
H 2.6409 2.9090 -0.1812
O 2.5758 1.7602 2.3882
H -1.9619 -0.8344 -2.8208
O -0.0995 -1.4272 -2.1738
H -2.7790 -2.5556 0.8870
C -1.5193 -0.8027 1.1698
C -1.5732 0.7266 3.0560
H -3.1653 -0.6092 2.5324
C 0.8000 -0.4783 -2.5025
C -0.3001 1.1895 2.7398
C -1.4291 -0.9442 -1.8776
SMILES: CC(=O)OC/C=C\c1cccc(S(C)(=O)=O)c1

37
C15H20O2
C 3.1393 -1.1689 0.3796
H -3.7333 1.4578 1.5720
C 5.4257 1.6570 0.0112
C 1.8712 -0.8784 -0.0868
H -1.4539 2.3076 -0.2386
H 4.4139 -2.5033 1.4598
H -5.1190 0.1316 -0.8806
H 1.7142 0.0200 -0.6644
O 3.2730 1.4354 1.0657
H 5.5167 1.5957 -1.0712
H -2.4869 0.0733 -2.2844
H -3.7559 -0.2711 1.2130
H -4.5787 1.3202 -2.0707
H 0.2666 -3.5798 1.1659
C -3.1656 0.9770 -0.4593
C 0.8128 -1.7451 0.2021
H -2.2167 0.5595 1.4503
H -3.0147 3.1199 -0.2159
C -0.5641 -1.4824 -0.2340
H -5.1479 1.8524 -0.4860
C -4.5868 1.0757 -1.0073
H -2.3563 2.5301 -1.7433
C -3.2182 0.6617 1.0328
H 2.5474 -4.0799 1.9670
H 6.2963 1.1690 0.4435
C 2.3610 -3.1819 1.3959
C -2.4423 -0.1562 -1.2144
C 1.0784 -2.9007 0.9422
H 5.3803 2.6926 0.3272
O 4.2227 -0.3536 0.0562
H -1.2704 -2.2840 -0.0389
C 4.1806 0.9500 0.4526
C 3.4069 -2.3106 1.1204
C -2.4511 2.3089 -0.6785
H -0.3310 0.4525 -1.0048
C -1.0171 -0.3658 -0.8149
H -2.9974 -1.0861 -1.0635
SMILES: CC(=O)Oc1cccc(/C=C/CC(C)(C)C)c1

37
C15H20O2
H -0.9581 1.6781 3.0959
O 1.7034 -2.7591 0.6498
H -0.2060 -0.9016 0.6719
H -3.3592 2.1176 -2.2719
C -0.4767 1.7864 -0.3648
H -2.8431 -0.2977 -1.8273
H 2.6380 -4.3617 -1.2099
C -1.5231 1.3648 -1.4163
H 0.0113 0.6559 -2.7723
H -0.4585 2.3412 -3.0355
C -2.0593 -0.0326 -1.1159
C -0.9913 1.9500 1.0329
C -0.8315 1.3483 -2.7775
C 1.5563 0.5154 3.1916
H -0.0809 2.7586 -0.6803
C 2.6040 -0.3925 3.2647
H 1.5229 1.3591 3.8675
C 1.6492 -1.6243 1.4572
C 1.6429 -3.9492 -1.3650
H -1.7768 2.6864 1.1641
C -0.5355 1.3621 2.1483
H 3.3820 -0.2610 4.0030
H 0.9272 -4.6369 -0.9205
H 0.3570 1.0840 -0.3922
C -2.6819 2.3589 -1.4517
H -2.4817 -0.0884 -0.1112
H -2.3192 3.3774 -1.6033
O 1.3718 -1.5616 -1.2447
C 0.5471 0.3646 2.2353
H -1.5266 1.0357 -3.5585
H -1.2642 -0.7743 -1.2052
H -3.2604 2.3364 -0.5282
C 2.6643 -1.4695 2.3861
C 1.5486 -2.6131 -0.6941
C 0.5871 -0.7382 1.3826
H 3.4709 -2.1866 2.4206
H 1.4500 -3.8323 -2.4251
SMILES: CC(=O)Oc1cccc(/C=C\CC(C)(C)C)c1